**Isomers of C12H8F3NO2 (calculated, gas phase, 298.15 K, ±3 kJ/mol)**

isomer	ΔH relative to the lowest isomer listed (kJ/mol)
FC(F)(F)c1ccc(-c2cc([C@H]3CO3)no2)cc1	322
FC(F)(F)O/C(=N\c1ccco1)c1ccccc1	183
N#Cc1ccc(COC(=O)/C=C/C(F)(F)F)cc1	139
N#Cc1ccc(CC(=O)/C=C(\O)C(F)(F)F)cc1	130
N#CCC(=O)CC(=O)c1ccc(C(F)(F)F)cc1	119
FC(F)(F)Oc1cc2c(c3cnccc13)CCO2	110
N#C[C@H]1C(=O)OC[C@@H]1c1ccc(C(F)(F)F)cc1	96
N#Cc1ccc(/C(O)=C/C(=O)CC(F)(F)F)cc1	95
NC(=O)c1ccc(-c2ccc(C(F)(F)F)cc2)o1	55
CC(=O)Oc1ccc2ccc(C(F)(F)F)nc2c1	43
COC(=O)c1ccc2ccc(C(F)(F)F)nc2c1	43
NC(=O)c1ccc2cc(OC(F)(F)F)ccc2c1	0